**Computed binding of pairs of molecules (isolated molecules, best geometry found, against the relaxed molecules far apart, ±0.1 kcal/mol)**

pair: interaction energy (kcal/mol)
N[C@@](O)(Br)CCl with thiophene, c1ccsc1: -5.1
OCC=S with uracil, O=c1cc[nH]c(=O)[nH]1: -10.5